## Effects of one substituent (computed, isolated molecules, 298.15 K, ±0.02 eV)

### Bond dissociation enthalpy

| substituent | molecule | product | bond dissociation enthalpy (eV) |
| --- | --- | --- | --- |
| H | CC(=O)CC(=O)CCO | CC(=O)CC(=O)CC[O] + [H] | 4.667 |
| phenyl | CC(=O)CC(=O)CC(O)c1ccccc1 | CC(=O)CC(=O)CC([O])c1ccccc1 + [H] | 4.682 |
| 2-thienyl | CC(=O)CC(=O)CC(O)c1cccs1 | CC(=O)CC(=O)CC([O])c1cccs1 + [H] | 4.683 |
| 4-fluorophenyl | CC(=O)CC(=O)CC(O)c1ccc(F)cc1 | CC(=O)CC(=O)CC([O])c1ccc(F)cc1 + [H] | 4.716 |
| fluoromethyl | CC(=O)CC(=O)CC(O)CF | CC(=O)CC(=O)CC([O])CF + [H] | 4.721 |
| trifluoromethyl | CC(=O)CC(=O)CC(O)C(F)(F)F | CC(=O)CC(=O)CC([O])C(F)(F)F + [H] | 4.742 |

| substituent | molecule | product | bond dissociation enthalpy (eV) |
| --- | --- | --- | --- |
| trimethylsilyl | C[Si](C)(C)C=N | C[Si](C)(C)[C]=N + [H] | 3.761 |
| propynyl | CC#CC=N | CC#C[C]=N + [H] | 4.023 |
| ethynyl | C#CC=N | C#C[C]=N + [H] | 4.039 |
| methylsulfonyl | CS(=O)(=O)C=N | CS(=O)(=O)[C]=N + [H] | 4.201 |
| fluoromethyl | N=CCF | N=[C]CF + [H] | 4.211 |
| amino | N=CN | N=[C]N + [H] | 4.244 |
| hydroxymethyl | N=CCO | N=[C]CO + [H] | 4.256 |
| phenoxy | N=COc1ccccc1 | N=[C]Oc1ccccc1 + [H] | 4.333 |

### Oxidation of the C(=O)-H group with hydrogen peroxide with OO

| substituent | molecule | product | reaction enthalpy (eV) |
| --- | --- | --- | --- |
| methoxycarbonyl | COC(=O)CC(C#N)CC=O | COC(=O)CC(C#N)CC(=O)O + O | -3.844 |
| tert-butyl | CC(C)(C)CC(C#N)CC=O | CC(C)(C)CC(C#N)CC(=O)O + O | -3.842 |
| H | CC(C#N)CC=O | CC(C#N)CC(=O)O + O | -3.842 |
| phenyl | N#CC(CC=O)Cc1ccccc1 | N#CC(CC(=O)O)Cc1ccccc1 + O | -3.839 |
| 4-methylphenyl | Cc1ccc(CC(C#N)CC=O)cc1 | Cc1ccc(CC(C#N)CC(=O)O)cc1 + O | -3.839 |
| acetamido | CC(=O)NCC(C#N)CC=O | CC(=O)NCC(C#N)CC(=O)O + O | -3.828 |
| chloro | N#CC(CCl)CC=O | N#CC(CCl)CC(=O)O + O | -3.809 |